## Reaction enthalpies from bond strengths, calculated (gas phase, 298.15 K, bond dissociation enthalpies in kJ/mol, ±2 kJ/mol)

N#CC(N)CBr + hydrogen ([H][H]) → ammonia (N) + N#CCCBr: ΔH -75 kJ/mol
  broken: N-C in N#CC(N)CBr 326, H-H in hydrogen ([H][H]) 435
  formed: N-H in ammonia (N) 449, C-H in N#CCCBr 387

N#CC(N)CC1CC1 + chloromethane (CCl) → methane (C) + N#CC(N)CC1(Cl)CC1: ΔH -23 kJ/mol
  broken: H-C in N#CC(N)CC1CC1 445, C-Cl in chloromethane (CCl) 350
  formed: H-C in methane (C) 438, C-Cl in N#CC(N)CC1(Cl)CC1 380

N#CCC(N)CCF + ammonia (N) → NC(N)CCF + acetonitrile (CC#N): ΔH 22 kJ/mol
  broken: C-C in N#CCC(N)CCF 321, N-H in ammonia (N) 449
  formed: C-N in NC(N)CCF 345, C-H in acetonitrile (CC#N) 403